Geometry, computed (gas phase, Å, at the energy minimum)

37
C12H15FN6O2S
H 0.596 -0.877 1.003
C -0.747 2.197 -1.026
C 0.996 1.138 0.391
H -1.589 0.282 0.811
C 3.062 1.868 1.276
N -4.116 -5.038 -0.501
C -1.392 0.833 -1.258
H -1.219 2.677 -0.165
C 5.440 2.305 2.043
H 1.247 1.662 -1.659
C -3.210 -1.526 -0.460
C 4.497 1.547 1.397
C -3.739 -2.894 -0.703
O 2.557 2.850 1.757
H -3.638 -1.114 0.456
N -4.583 -3.240 -1.649
C 0.392 -0.229 0.152
H 1.190 3.049 -0.566
O 2.416 0.927 0.577
H -1.236 -1.945 -1.225
N -4.795 -4.575 -1.492
H -2.465 0.962 -1.403
N -3.447 -3.992 0.012
N 6.694 1.782 2.010
C -1.699 -1.494 -0.344
S 5.279 0.185 0.771
H 0.603 1.578 1.309
N 6.768 0.661 1.372
H 5.255 3.239 2.547
C -1.114 -0.118 -0.092
C 0.752 2.074 -0.776
H -3.539 -0.910 -1.293
H -2.804 -4.102 0.777
H -0.994 0.393 -2.178
H 0.869 -0.675 -0.726
F -1.358 -2.325 0.740
H -0.928 2.844 -1.884
SMILES: O=C(O[C@H]1CCC[C@@H]([C@@H](F)Cc2nnn[nH]2)C1)c1cnns1

25
C7H15NOS
H -2.815 0.923 -2.889
H 1.497 -1.288 -2.013
N 0.090 0.303 1.528
C 0.214 0.180 -1.018
H 1.470 -2.334 0.281
H -0.222 -1.759 -2.068
S -1.576 0.479 -0.944
H -0.299 -2.058 0.348
H 1.372 1.972 1.834
O -2.253 -0.823 -0.724
C 0.546 -1.254 -1.487
C -1.749 0.814 -2.704
C 0.508 -0.413 2.720
H -0.051 2.261 0.808
C 0.795 -0.183 0.368
H -0.251 2.088 2.551
H -0.062 -0.054 3.574
H -1.229 1.736 -2.959
H -1.359 -0.029 -3.272
H 1.861 0.105 0.393
C 0.656 -1.672 -0.003
H 0.314 -1.476 2.599
H 1.580 -0.274 2.934
H 0.653 1.027 -1.546
C 0.307 1.729 1.688
SMILES: CN(C)[C@H]1CC[C@H]1[S@@](C)=O

25
C7H15NOS
H 3.303 -1.571 -0.155
H -2.108 2.472 0.219
H 0.225 -0.246 2.344
H -2.930 1.121 1.028
H -0.102 2.108 -1.206
O 0.013 -2.732 -0.848
S 0.961 -2.010 0.039
C -0.490 1.109 -1.402
N -0.803 1.114 1.127
H 2.859 -3.231 -0.636
H -1.528 -0.507 2.303
H -1.364 1.168 -2.045
C 0.635 0.136 -1.815
H -1.388 -0.460 -0.176
C -2.076 1.814 1.085
H 1.539 0.301 0.210
H -2.185 2.420 1.983
C 2.588 -2.181 -0.705
H -0.846 0.869 3.197
C -0.630 0.335 -0.077
C -0.739 0.260 2.301
H 2.530 -1.877 -1.748
H 0.251 -0.707 -2.388
H 1.512 0.552 -2.302
C 0.772 -0.256 -0.330
SMILES: CN(C)[C@H]1CC[C@@H]1[S@](C)=O

25
C7H15NOS
H 0.078 3.246 -1.915
H 0.311 -0.414 -1.473
C 1.522 -0.921 0.880
H -1.567 -3.381 2.303
N -0.178 1.526 -0.767
H 0.442 1.747 -2.792
H 2.670 0.033 -0.819
H 1.919 -0.879 1.891
C 0.036 -0.546 0.693
H -1.274 -1.711 2.857
H 2.099 1.145 0.450
C -1.592 1.401 -1.094
S -1.077 -1.943 0.502
H 0.107 -2.774 2.415
C 1.888 0.223 -0.089
H -2.031 2.395 -1.160
O -2.461 -1.430 0.354
H 1.736 -1.901 0.450
C 0.514 2.254 -1.817
H -0.358 0.122 1.460
H 1.568 2.365 -1.564
H -2.109 0.830 -0.327
C 0.427 0.232 -0.585
C -0.927 -2.508 2.202
H -1.745 0.888 -2.056
SMILES: CN(C)[C@H]1CC[C@@H]1[S@@](C)=O

28
C9H16FNO
C -1.062 -0.402 -2.165
O 1.264 3.546 -0.024
C 0.330 -0.126 1.473
C -0.563 -0.921 -0.815
H 1.746 0.711 -0.752
H -1.453 -1.227 -2.760
C -0.197 0.274 0.097
N 1.446 2.017 1.675
H -0.363 -0.789 1.989
H 0.450 1.676 -1.457
C 0.624 -1.854 -1.051
C 1.157 2.410 0.362
H -0.416 1.602 2.547
H -1.391 -2.193 0.760
H -1.129 0.834 0.252
H 0.993 0.832 3.296
H 1.280 -0.652 1.373
H -1.864 0.327 -2.032
C 0.534 1.099 2.347
H 1.462 -1.336 -1.518
C 0.814 1.237 -0.533
H 0.975 -2.307 -0.124
H -0.266 0.069 -2.741
H 0.327 -2.663 -1.720
H -2.031 -2.508 -0.845
H -2.556 -1.075 0.040
C -1.699 -1.718 -0.170
F 1.587 3.139 2.494
SMILES: CC(C)(C)[C@H]1CCN(F)C(=O)C1

27
C10H9F3O4S
O 2.070 0.729 -0.177
F 3.014 1.700 -2.563
H -2.104 -0.079 3.654
C -2.482 -0.250 1.549
F 5.038 1.197 -2.010
H -3.002 -2.745 -0.631
O 2.371 0.985 2.031
H -1.636 -2.318 -1.716
C -1.680 -0.020 2.662
H 4.074 0.392 0.243
H -3.534 -0.475 1.650
C -0.584 0.159 0.095
F 3.552 -0.355 -2.215
C -2.685 -2.156 -1.487
S -2.942 -0.444 -1.138
C 1.648 0.732 1.103
O -2.401 0.311 -2.227
H -3.304 -2.379 -2.354
H -0.178 0.253 -0.901
C -0.339 0.294 2.497
C 3.440 1.059 -0.336
H 0.300 0.482 3.348
O -4.306 -0.279 -0.732
C 3.753 0.896 -1.802
C -1.923 -0.160 0.279
H 3.631 2.089 -0.040
C 0.210 0.383 1.218
SMILES: CS(=O)(=O)c1cccc(C(=O)OCC(F)(F)F)c1